Geometry (calculated, isolated molecules, Å, at the energy minimum)

**CC(=O)[C@@H]1CCCC[C@H]1O, C8H14O2**

24
CC(=O)[C@@H]1CCCC[C@H]1O
C 1.851 2.429 -0.093
C 1.767 0.945 0.158
O 2.689 0.353 0.686
C 0.496 0.232 -0.260
C -0.739 0.887 0.375
C -2.017 0.173 -0.050
C -1.950 -1.314 0.277
C -0.724 -1.955 -0.361
C 0.552 -1.257 0.068
O 1.629 -1.896 -0.592
H 2.887 2.746 -0.039
H 1.420 2.689 -1.059
H 1.280 2.955 0.673
H 0.422 0.337 -1.350
H -0.641 0.841 1.465
H -0.790 1.942 0.105
H -2.154 0.300 -1.128
H -2.877 0.634 0.437
H -2.855 -1.818 -0.062
H -1.904 -1.441 1.362
H -0.793 -1.899 -1.451
H -0.648 -3.010 -0.098
H 0.668 -1.358 1.154
H 2.430 -1.517 -0.216

Rotational constants (GHz): 1.986, 1.091, 0.764

**CC(=O)[C@@H]1CCCC[C@H]1S, C8H14OS**

24
CC(=O)[C@@H]1CCCC[C@H]1S
C 2.032 -2.314 -0.097
C 1.604 -1.014 0.526
O 2.301 -0.423 1.325
C 0.264 -0.459 0.085
C 0.488 0.424 -1.155
C -0.830 0.996 -1.659
C -1.539 1.776 -0.558
C -1.745 0.917 0.685
C -0.424 0.342 1.185
S -0.785 -0.674 2.653
H 1.377 -3.106 0.270
H 1.916 -2.277 -1.180
H 3.062 -2.538 0.164
H -0.385 -1.295 -0.195
H 1.165 1.238 -0.881
H 0.980 -0.154 -1.940
H -0.652 1.638 -2.523
H -1.473 0.178 -1.996
H -0.938 2.651 -0.295
H -2.501 2.147 -0.914
H -2.424 0.090 0.451
H -2.212 1.498 1.480
H 0.237 1.151 1.500
H 0.480 -0.793 3.069

Rotational constants (GHz): 1.346, 1.026, 0.666

**CC(=O)[C@@H]1CCCC[C@@H]1S(C)(=O)=O, C9H16O3S**

29
CC(=O)[C@@H]1CCCC[C@@H]1S(C)(=O)=O
C -2.704 0.876 -1.071
C -1.510 0.095 -0.604
O -1.581 -1.088 -0.332
C -0.210 0.871 -0.509
C 0.561 0.741 -1.837
C 1.209 -0.629 -2.004
C 2.149 -0.924 -0.842
C 1.396 -0.891 0.485
C 0.701 0.459 0.652
S -0.114 0.641 2.248
C -0.735 -0.945 2.713
O 0.905 0.993 3.197
O -1.245 1.513 2.055
H -2.451 1.500 -1.928
H -2.999 1.542 -0.258
H -3.522 0.206 -1.316
H -0.478 1.918 -0.368
H -0.109 0.958 -2.671
H 1.339 1.509 -1.849
H 1.753 -0.660 -2.949
H 0.437 -1.400 -2.049
H 2.952 -0.182 -0.826
H 2.619 -1.900 -0.970
H 2.083 -1.045 1.319
H 0.656 -1.690 0.493
H 1.474 1.229 0.742
H -1.402 -1.322 1.945
H -1.271 -0.758 3.641
H 0.097 -1.619 2.890

Rotational constants (GHz): 0.979, 0.662, 0.505

**CC(=O)[C@@H]1CCCC[C@H]1S(C)(=O)=O, C9H16O3S**

29
CC(=O)[C@@H]1CCCC[C@H]1S(C)(=O)=O
C 2.822 -0.793 -1.057
C 1.324 -0.749 -1.101
O 0.691 -1.019 -2.101
C 0.613 -0.384 0.190
C 0.240 -1.686 0.917
C -0.500 -1.403 2.218
C -1.740 -0.557 1.959
C -1.383 0.744 1.247
C -0.644 0.448 -0.056
S -0.219 1.999 -0.899
C -0.778 1.772 -2.557
O -0.993 3.062 -0.322
O 1.217 2.106 -0.926
H 3.164 -1.352 -0.185
H 3.179 0.232 -0.952
H 3.215 -1.234 -1.967
H 1.298 0.190 0.818
H -0.392 -2.283 0.253
H 1.144 -2.267 1.109
H 0.165 -0.871 2.904
H -0.773 -2.342 2.700
H -2.443 -1.125 1.343
H -2.249 -0.331 2.896
H -0.744 1.355 1.890
H -2.272 1.335 1.040
H -1.297 -0.090 -0.748
H -1.859 1.669 -2.549
H -0.295 0.896 -2.979
H -0.489 2.678 -3.086

Rotational constants (GHz): 0.876, 0.708, 0.471

**CC(=O)N[C@@H]1CCCC[C@@H]1C(C)=O, C10H17NO2**

30
CC(=O)N[C@@H]1CCCC[C@@H]1C(C)=O
C -2.785 2.175 -2.034
C -2.202 0.853 -1.599
O -2.348 -0.163 -2.262
N -1.530 0.871 -0.419
C -0.823 -0.297 0.063
C -0.892 -0.393 1.584
C -0.165 -1.636 2.087
C 1.273 -1.684 1.580
C 1.305 -1.626 0.057
C 0.618 -0.353 -0.458
C 1.433 0.886 -0.125
C 2.873 0.895 -0.576
O 0.968 1.839 0.468
H -2.395 2.417 -3.020
H -3.863 2.065 -2.122
H -2.562 2.986 -1.345
H -1.268 1.756 -0.021
H -1.343 -1.153 -0.369
H -1.941 -0.417 1.882
H -0.446 0.501 2.024
H -0.691 -2.529 1.736
H -0.185 -1.663 3.177
H 1.768 -2.591 1.929
H 1.832 -0.839 1.995
H 0.766 -2.485 -0.348
H 2.326 -1.691 -0.319
H 0.579 -0.395 -1.552
H 3.231 1.919 -0.613
H 2.992 0.412 -1.545
H 3.475 0.340 0.145

Rotational constants (GHz): 1.123, 0.583, 0.481

**CC(=O)N[C@@H]1CCCC[C@H]1C(C)=O, C10H17NO2**

30
CC(=O)N[C@@H]1CCCC[C@H]1C(C)=O
C 3.711 0.485 -0.839
C 2.264 0.152 -1.089
O 1.923 -0.764 -1.819
N 1.359 0.938 -0.438
C -0.042 0.575 -0.380
C -0.912 1.826 -0.357
C -2.394 1.474 -0.310
C -2.710 0.568 0.874
C -1.839 -0.683 0.848
C -0.356 -0.312 0.843
C 0.584 -1.505 0.887
C 0.236 -2.723 0.076
O 1.598 -1.448 1.552
H 4.109 -0.260 -0.152
H 4.256 0.415 -1.776
H 3.848 1.474 -0.406
H 1.712 1.547 0.281
H -0.242 0.008 -1.290
H -0.650 2.421 0.526
H -0.683 2.431 -1.234
H -2.668 0.962 -1.237
H -2.991 2.385 -0.264
H -3.765 0.290 0.867
H -2.530 1.112 1.806
H -2.060 -1.319 1.707
H -2.072 -1.264 -0.048
H -0.126 0.274 1.738
H 0.014 -2.438 -0.952
H 1.074 -3.413 0.089
H -0.647 -3.207 0.495

Rotational constants (GHz): 1.167, 0.631, 0.486